## Calculated geometry (gas phase, Å, at the energy minimum)

38
C12H20F3OPS
F -2.796 1.896 3.180
H 1.073 -0.715 3.452
H 0.579 -3.065 -2.558
C -0.515 0.609 -2.897
H 0.162 -2.235 3.376
H -0.849 -1.307 -2.024
H 1.131 -0.647 0.943
H -1.573 0.850 -2.757
C -1.486 1.963 3.442
C -0.261 0.072 -0.499
H -0.381 -0.949 4.444
H -0.402 0.251 -3.921
H 2.328 -2.928 -2.434
H 0.857 3.109 -0.969
C 1.387 -2.560 -2.025
H -0.891 1.840 1.440
H -0.203 -2.899 1.316
H 0.395 1.505 2.591
C 0.090 -0.849 0.676
H -1.312 0.395 -0.400
C 1.279 -1.054 -2.217
O 0.573 1.217 -0.346
H 1.516 -0.842 -3.264
C -0.053 -2.349 0.386
S 1.417 -3.133 -0.315
H 2.032 -0.543 -1.614
F -1.297 1.397 4.645
H -0.836 2.580 -0.990
C 0.198 2.278 -1.211
C -0.656 1.322 2.367
C -0.120 -0.499 -1.914
H 1.363 1.679 -2.899
C 0.075 -1.155 3.479
P -1.001 -0.488 2.145
F -1.182 3.263 3.577
H -0.027 2.680 -3.307
C 0.314 1.866 -2.665
H -0.926 -2.558 -0.232

Structure: C[P@@](CC(F)(F)F)[C@H]1CSCC[C@@H]2CCCO[C@@H]21